**Isomers, computed (gas phase, 298.15 K)**

**C8H6N2O2 (±0.5 kcal/mol)**

isomer,relative enthalpy (kcal/mol)
C#Cc1ccc(C(=O)OC)nn1,70.6
CC(=O)Oc1cc(C#N)ccn1,7.0
C#Cc1ccc(OC(C)=O)nn1,65.7
C=Cc1ccnc2c(O)onc12,55.6
O=Cc1nc2ccc(O)cc2[nH]1,0.0
C#Cc1ccnc(C(=O)OC)n1,52.0

**C11H9NO2 (±0.2 kcal/mol)**

isomer,relative enthalpy (kcal/mol)
N#C/C(O)=C\C(=O)Cc1ccccc1,9.8
N#C/C(O)=C/C(=O)Cc1ccccc1,0.0

**C11H14F2N2O2 (±0.7 kcal/mol)**

isomer,relative enthalpy (kcal/mol)
COC(=O)n1cc2c(c1)[C@H](N)C[C@H](C(F)F)C2,0.0
ON[C@]1(C(F)F)C[C@@H](Oc2ccccc2)CN1,52.0

**C13H15FO2 (±0.3 kcal/mol)**

isomer,relative enthalpy (kcal/mol)
C=CO[C@H](/C=C\c1ccc(F)cc1)CCO,1.6
C=CO[C@H](/C=C/c1ccc(F)cc1)CCO,0.0

**C13H13NO2S (±0.3 kcal/mol)**

isomer,relative enthalpy (kcal/mol)
C=CO[C@H](/C=C/c1ccc(C#N)cc1)[S@](C)=O,0.6
C=CO[C@H](/C=C/c1ccc(C#N)cc1)[S@@](C)=O,0.0
C=CO[C@H](/C=C\c1ccc(C#N)cc1)[S@@](C)=O,0.9
C=CO[C@H](/C=C\c1ccc(C#N)cc1)[S@](C)=O,0.5

**C13H13N (±0.2 kcal/mol)**

isomer,relative enthalpy (kcal/mol)
C=C(/C=C\c1ccc(C)cc1)CC#N,4.9
C=C(/C=C/c1ccc(C)cc1)CC#N,0.0

**C9H17NO3S (±0.2 kcal/mol)**

isomer,relative enthalpy (kcal/mol)
CN(C)[C@H]1CCC(=O)[C@@H](S(C)(=O)=O)C1,2.1
CN(C)[C@H]1CCC(=O)[C@H](S(C)(=O)=O)C1,0.0

**C17H27N5OS (±0.3 kcal/mol)**

isomer,relative enthalpy (kcal/mol)
COc1nccn1CCc1scc2c1CCC[C@H](NN)[C@H]2N(C)C,0.0
COc1nccn1CCc1scc2c1CCC[C@H](NN)[C@@H]2N(C)C,0.2